# Bond strengths (computed, isolated molecules, 298.15 K, some bonds left out, ±0.5 kcal/mol)

## OCC1CC(S)CO1

| bond | radicals formed | bond dissociation enthalpy (kcal/mol) |
| --- | --- | --- |
| C-O | [OH] (hydroxyl radical) + [CH2]C1CC(S)CO1 | 96.9 |
| C-C | [CH2]O + SC1C[CH]OC1 | 84.4 |
| C-S | OCC1C[CH]CO1 + [SH] (sulfanyl radical) | 72.7 |
| O-H | [O]CC1CC(S)CO1 + [H] (hydrogen atom) | 106.9 |
| C-H | O[CH]C1CC(S)CO1 + [H] (hydrogen atom) | 95.2 |
| C-H | OC[C]1CC(S)CO1 + [H] (hydrogen atom) | 93.5 |
| C-H | OCC1[CH]C(S)CO1 + [H] (hydrogen atom) | 97.0 |
| C-H | OCC1C[C](S)CO1 + [H] (hydrogen atom) | 92.9 |
| S-H | OCC1CC([S])CO1 + [H] (hydrogen atom) | 87.5 |
| C-H | OCC1CC(S)[CH]O1 + [H] (hydrogen atom) | 92.4 |

## O=C1CC([N+](=O)[O-])CN1S

| bond | radicals formed | bond dissociation enthalpy (kcal/mol) |
| --- | --- | --- |
| N-S | O=C1CC([N+](=O)[O-])C[N]1 + [SH] (sulfanyl radical) | 70.5 |
| C-H | O=C1[CH]C([N+](=O)[O-])CN1S + [H] (hydrogen atom) | 96.9 |
| C-H | O=C1C[C]([N+](=O)[O-])CN1S + [H] (hydrogen atom) | 93.8 |
| C-H | O=C1CC([N+](=O)[O-])[CH]N1S + [H] (hydrogen atom) | 92.7 |
| S-H | O=C1CC([N+](=O)[O-])CN1[S] + [H] (hydrogen atom) | 75.3 |
| C-N | O=C1C[CH]CN1S + O=[N+][O-] | 57.6 |

## C=CC1(C=C)CC1Cl

| bond | radicals formed | bond dissociation enthalpy (kcal/mol) |
| --- | --- | --- |
| C-C | [CH]=C (vinyl radical) + C=C[C]1CC1Cl | 95.2 |
| C-Cl | C=CC1(C=C)[CH]C1 + [Cl] (chlorine atom) | 90.8 |
| C-H | [CH]=CC1(C=C)CC1Cl + [H] (hydrogen atom) | 111.0 |
| C-H | C=[C]C1(C=C)CC1Cl + [H] (hydrogen atom) | 107.5 |
| C-H | C=CC1(C=C)[CH]C1Cl + [H] (hydrogen atom) | 107.1 |
| C-H | C=CC1(C=C)C[C]1Cl + [H] (hydrogen atom) | 105.5 |

## CC(C)CC(=O)C=CCC(=O)O

| bond | radicals formed | bond dissociation enthalpy (kcal/mol) |
| --- | --- | --- |
| C-C | [CH3] (methyl radical) + C[CH]CC(=O)C=CCC(=O)O | 88.4 |
| C-C | C[CH]C (isopropyl radical) + [CH2]C(=O)C=CCC(=O)O | 82.4 |
| C-C | [CH2]C(C)C + O=[C]C=CCC(=O)O | 84.2 |
| C-C | CC(C)C[C]=O + [CH]=CCC(=O)O | 96.3 |
| C-C | [CH]=CC(=O)CC(C)C + [CH2]C(=O)O | 96.7 |
| C-C | [CH2]C=CC(=O)CC(C)C + O=[C]O | 74.7 |
| C-O | CC(C)CC(=O)C=CC[C]=O + [OH] (hydroxyl radical) | 109.5 |
| C-H | [CH2]C(C)CC(=O)C=CCC(=O)O + [H] (hydrogen atom) | 102.3 |
| C-H | C[C](C)CC(=O)C=CCC(=O)O + [H] (hydrogen atom) | 96.5 |
| C-H | CC(C)[CH]C(=O)C=CCC(=O)O + [H] (hydrogen atom) | 90.8 |
| C-H | CC(C)CC(=O)[C]=CCC(=O)O + [H] (hydrogen atom) | 109.5 |
| C-H | CC(C)CC(=O)C=[C]CC(=O)O + [H] (hydrogen atom) | 107.5 |
| C-H | CC(C)CC(=O)C=C[CH]C(=O)O + [H] (hydrogen atom) | 80.9 |
| O-H | CC(C)CC(=O)C=CCC([O])=O + [H] (hydrogen atom) | 110.5 |

## COC(=O)N1CCCCC1=O

| bond | radicals formed | bond dissociation enthalpy (kcal/mol) |
| --- | --- | --- |
| C-O | [CH3] (methyl radical) + [O]C(=O)N1CCCCC1=O | 82.1 |
| C-O | C[O] (methoxy radical) + O=[C]N1CCCCC1=O | 95.8 |
| C-N | CO[C]=O + O=C1CCCC[N]1 | 97.1 |
| C-H | [CH2]OC(=O)N1CCCCC1=O + [H] (hydrogen atom) | 101.0 |
| C-H | COC(=O)N1[CH]CCCC1=O + [H] (hydrogen atom) | 94.4 |
| C-H | COC(=O)N1C[CH]CCC1=O + [H] (hydrogen atom) | 99.0 |
| C-H | COC(=O)N1CC[CH]CC1=O + [H] (hydrogen atom) | 97.8 |
| C-H | COC(=O)N1CCC[CH]C1=O + [H] (hydrogen atom) | 92.3 |

## O=C=CCCO

| bond | radicals formed | bond dissociation enthalpy (kcal/mol) |
| --- | --- | --- |
| C-C | [CH]=C=O + [CH2]CO | 93.3 |
| C-C | [CH2]C=C=O + [CH2]O | 76.3 |
| C-O | [CH2]CC=C=O + [OH] (hydroxyl radical) | 95.6 |
| C-H | O=C=[C]CCO + [H] (hydrogen atom) | 101.7 |
| C-H | O=C=C[CH]CO + [H] (hydrogen atom) | 89.5 |
| C-H | O=C=CC[CH]O + [H] (hydrogen atom) | 95.0 |
| O-H | [O]CCC=C=O + [H] (hydrogen atom) | 106.1 |

## CN(c1nnno1)C(O)(F)OC(F)(F)C(=O)O

| bond | radicals formed | bond dissociation enthalpy (kcal/mol) |
| --- | --- | --- |
| C-N | [CH3] (methyl radical) + O=C(O)C(F)(F)OC(O)(F)[N]c1nnno1 | 89.0 |
| C-N | C[N]c1nnno1 + O=C(O)C(F)(F)O[C](O)F | 86.6 |
| C-O | CN([C](F)OC(F)(F)C(=O)O)c1nnno1 + [OH] (hydroxyl radical) | 108.6 |
| C-F | CN([C](O)OC(F)(F)C(=O)O)c1nnno1 + [F] (fluorine atom) | 118.2 |
| C-O | CN([C](O)F)c1nnno1 + [O]C(F)(F)C(=O)O | 96.3 |
| C-O | CN(c1nnno1)C([O])(O)F + O=C(O)[C](F)F | 92.7 |
| C-F | CN(c1nnno1)C(O)(F)O[C](F)C(=O)O + [F] (fluorine atom) | 113.5 |
| C-C | CN(c1nnno1)C(O)(F)O[C](F)F + O=[C]O | 87.7 |
| C-O | CN(c1nnno1)C(O)(F)OC(F)(F)[C]=O + [OH] (hydroxyl radical) | 109.5 |
| C-H | [CH2]N(c1nnno1)C(O)(F)OC(F)(F)C(=O)O + [H] (hydrogen atom) | 97.7 |
| O-H | CN(c1nnno1)C([O])(F)OC(F)(F)C(=O)O + [H] (hydrogen atom) | 114.1 |
| O-H | CN(c1nnno1)C(O)(F)OC(F)(F)C([O])=O + [H] (hydrogen atom) | 112.0 |

## CSCC(=O)Cc1cccs1

| bond | radicals formed | bond dissociation enthalpy (kcal/mol) |
| --- | --- | --- |
| C-S | [CH3] (methyl radical) + O=C(C[S])Cc1cccs1 | 74.6 |
| C-S | C[S] + [CH2]C(=O)Cc1cccs1 | 67.7 |
| C-C | [CH2]SC + O=[C]Cc1cccs1 | 77.5 |
| C-C | CSC[C]=O + [CH2]c1cccs1 | 69.5 |
| C-C | [CH2]C(=O)CSC + [c]1cccs1 | 101.6 |
| C-H | [CH2]SCC(=O)Cc1cccs1 + [H] (hydrogen atom) | 93.9 |
| C-H | CS[CH]C(=O)Cc1cccs1 + [H] (hydrogen atom) | 84.3 |
| C-H | CSCC(=O)[CH]c1cccs1 + [H] (hydrogen atom) | 79.5 |
| C-H | CSCC(=O)Cc1[c]ccs1 + [H] (hydrogen atom) | 115.4 |
| C-H | CSCC(=O)Cc1c[c]cs1 + [H] (hydrogen atom) | 115.3 |
| C-H | CSCC(=O)Cc1cc[c]s1 + [H] (hydrogen atom) | 117.5 |